Geometry, computed (isolated molecules, Å, at the energy minimum)

**C1CC[C@@H]2NCN[C@@]2(Cc2onc3c2N[C@H]2CCCC[C@H]32)NC1, C17H27N5O**

50
C1CC[C@@H]2NCN[C@@]2(Cc2onc3c2N[C@H]2CCCC[C@H]32)NC1
H -2.083 2.019 -3.508
C 0.375 0.575 1.262
C 2.372 0.849 2.469
C -2.021 -0.093 0.433
C -3.586 0.661 -2.858
C 1.003 0.245 2.484
H 3.864 1.959 -0.462
H -4.330 1.458 -2.913
H -0.920 -2.238 0.678
C -4.001 -0.322 -1.766
H -4.198 -3.015 -1.129
C -2.975 -1.413 -1.530
C 3.718 1.876 0.616
H 3.451 0.128 4.195
H -2.365 -3.910 0.441
N -3.470 -2.483 -0.669
H 3.496 2.875 0.997
H -0.158 0.827 -3.183
C 4.803 1.073 2.785
C 3.582 0.209 3.116
H -2.649 -1.813 -2.505
C 4.977 1.306 1.281
H 3.715 -0.804 2.728
O -0.957 -0.593 2.569
C -1.697 -1.005 -0.768
C -0.858 0.032 1.346
C -2.197 1.285 -2.709
H -3.615 0.145 -3.822
H 5.707 0.616 3.191
H -2.300 0.897 0.078
H -4.204 0.198 -0.830
H 2.827 -0.061 0.594
H 5.823 1.972 1.109
N 0.244 -0.442 3.286
H -2.107 1.840 -1.773
H 5.224 0.355 0.801
H -2.053 -3.933 -1.308
H -4.941 -0.794 -2.061
C -1.044 0.291 -2.838
H 1.083 1.068 -0.549
C 2.568 0.952 0.942
N -1.198 -2.305 -0.292
N 1.228 1.312 0.423
C -2.272 -3.288 -0.447
H 4.689 2.040 3.283
H -1.303 -0.424 -3.630
N -0.653 -0.373 -1.589
H 2.269 1.873 2.850
H -2.864 -0.513 0.982
H 0.004 -1.112 -1.802

Rotational constants (GHz): 0.539, 0.150, 0.132

**C1CC[C@@H]2NCN[C@]2(Cc2onc3c2N[C@@H]2CCCC[C@@H]32)NC1, C17H27N5O**

50
C1CC[C@@H]2NCN[C@]2(Cc2onc3c2N[C@@H]2CCCC[C@@H]32)NC1
H -5.581 1.079 0.379
H 4.754 -2.356 -1.655
H 2.546 -1.637 -3.189
N -0.867 -0.076 3.284
C 0.874 -2.513 -2.473
C -3.683 1.762 -0.360
H 0.419 -0.583 -2.162
H -3.893 1.405 -1.370
N -1.547 0.374 -0.119
H -4.299 3.397 1.886
H 0.987 0.709 -0.432
H 2.658 1.629 0.606
H 2.054 -1.784 1.387
C -4.992 2.000 0.403
C 1.172 -1.737 0.744
C 4.429 -0.222 -1.711
H 0.820 -2.764 0.624
C -1.473 0.343 2.213
H -3.112 2.689 -0.450
O 0.170 -0.889 2.791
H 3.155 -0.006 0.953
H 0.379 -2.455 -3.439
N 2.321 -2.426 -2.591
C -2.579 1.279 1.839
N 0.429 -1.424 -1.590
H 5.064 0.971 -0.027
C -3.865 1.429 2.625
H -5.584 2.763 -0.102
C 0.137 -0.917 1.420
H -3.668 1.795 3.631
C -0.894 -0.142 1.018
C 2.715 -2.099 -1.220
H 3.790 -0.051 -2.578
H -5.728 2.503 2.367
H -3.481 -0.158 0.545
H -1.580 -0.297 -0.876
C 4.157 -1.610 -1.130
H 0.628 -3.469 -2.008
C -4.766 2.408 1.863
H 5.456 -0.175 -2.074
H 2.664 -3.043 -0.668
N 1.837 0.223 -0.694
C -2.875 0.753 0.420
C 1.556 -1.207 -0.649
C 2.947 0.691 0.135
C 4.206 0.901 -0.700
H -2.121 2.271 1.726
H -4.354 0.457 2.721
H 4.136 1.852 -1.230
H 4.482 -1.639 -0.087

Rotational constants (GHz): 0.554, 0.142, 0.133

**C1CC[C@@H]2NCN[C@@H]2CC1, C8H16N2**

26
C1CC[C@@H]2NCN[C@@H]2CC1
C -1.552 -0.331 -0.119
C 1.088 0.389 1.042
H 2.066 0.815 1.279
H 1.684 -0.252 -0.896
H -2.258 -2.064 0.927
H 0.351 1.054 1.500
N 1.155 1.810 -0.958
H -1.733 0.477 0.597
H -2.460 -0.428 -0.717
C 0.990 -1.015 1.637
H -0.400 -2.460 2.392
C -0.448 0.070 -1.080
H -1.386 1.853 -1.267
H 2.139 2.001 -1.100
H 0.213 2.940 -2.480
C -0.435 -1.497 1.879
H -0.842 -2.362 -0.053
H -0.297 -0.760 -1.775
N -0.863 1.235 -1.879
C 0.943 0.439 -0.471
H 0.855 1.376 -3.032
C 0.381 1.903 -2.194
C -1.298 -1.638 0.631
H -0.926 -0.800 2.565
H 1.522 -1.034 2.589
H 1.511 -1.722 0.983

Rotational constants (GHz): 2.439, 1.062, 0.802

**C1CC[C@@H]2NCN[C@H]2CC1, C8H16N2**

26
C1CC[C@@H]2NCN[C@H]2CC1
H -0.970 -2.516 -0.142
H 2.616 1.993 1.943
H -1.017 -0.387 -2.982
H -0.368 -1.670 2.037
H -0.029 -1.406 -1.971
H -2.410 -1.959 0.677
H -2.598 -1.333 -1.591
H -0.577 1.383 0.267
N 1.409 1.909 0.202
H -1.204 -0.154 1.776
H -2.317 0.160 -0.731
C 1.648 1.625 1.612
C -0.656 -0.511 -1.960
C -1.844 -0.780 -1.029
C 0.202 0.711 -1.607
N 1.531 0.173 1.815
H 2.239 1.649 -0.324
C 0.646 -0.312 0.733
H 1.195 0.587 -2.048
H 0.869 2.126 2.187
H -0.226 1.609 -2.055
H 2.445 -0.242 1.703
H 1.183 -1.051 0.128
C -0.630 -0.938 1.272
C 0.351 0.949 -0.118
C -1.488 -1.616 0.205

Rotational constants (GHz): 2.252, 1.125, 0.832